Electron affinities of radicals (computed, gas phase, 298.15 K, machine-learned potential, ±0.03 eV)

radical: anion; electron affinity (eV)
CSc1nsnc1N[O]: CSc1nsnc1N[O-]; 1.564
CSc1nsnc1[N]O: CSc1nsnc1[N-]O; 2.135
CSc1sc(C(F)(F)F)c(C(=O)[C]2CCCC2)c1C(C)=O: CSc1sc(C(F)(F)F)c(C(=O)[C-]2CCCC2)c1C(C)=O; 2.341
CSc1nsc([NH])n1: CSc1nsc([NH-])n1; 2.799
[CH2]C(=O)c1c(SC)sc(C(F)(F)F)c1C(=O)C1CCCC1: [CH2-]C(=O)c1c(SC)sc(C(F)(F)F)c1C(=O)C1CCCC1; 2.803
CSc1occ2c([S])ccc(C(N)=O)c12: CSc1occ2c([S-])ccc(C(N)=O)c12; 2.863
CSc1occ2c(S)ccc(C([NH])=O)c12: CSc1occ2c(S)ccc(C([NH-])=O)c12; 3.225
CSc1noc(N(C)c2c(F)cc3nnc(F)nc3c2[NH])c1CO: CSc1noc(N(C)c2c(F)cc3nnc(F)nc3c2[NH-])c1CO; 3.321